## Computed conformers of COC(=O)[C@@H]1CS[C@]2(C#N)CCS[C@@]2(O)[C@H]1C(=O)Cc1csnn1 (gas phase, atoms numbered as in the SMILES, hydrogens last, ±0.4 kJ/mol)

conformer: shape | energy above the lowest (kJ/mol)
- 1: C1-O2-C3-O4 -2°; O2-C3-C5-C6 -58°; S13-C14-O15-H35 141°; C14-C16-C17-O18 105°; C16-C17-C19-C20 147°; C3 on C5 axial; C9 on C8 axial; C11 on C8 equatorial; S13 on C14 equatorial; O15 on C14 axial; C17 on C16 axial; hydrogen bond O15-H···O4 1.77 Å | 0.0
- 2: C1-O2-C3-O4 2°; O2-C3-C5-C6 172°; S13-C14-O15-H35 38°; C14-C16-C17-O18 110°; C16-C17-C19-C20 125°; C3 on C5 axial; C9 on C8 axial; C11 on C8 equatorial; S13 on C14 equatorial; O15 on C14 axial; C17 on C16 axial | 9.4
- 3: C1-O2-C3-O4 1°; O2-C3-C5-C6 -61°; S13-C14-O15-H35 61°; C14-C16-C17-O18 91°; C16-C17-C19-C20 52° | 9.5
- 4: C1-O2-C3-O4 0°; O2-C3-C5-C6 169°; S13-C14-O15-H35 55°; C14-C16-C17-O18 121°; C16-C17-C19-C20 -45°; C3 on C5 axial; C9 on C8 axial; C11 on C8 equatorial; S13 on C14 equatorial; O15 on C14 axial; C17 on C16 axial | 10.6
- 5: C1-O2-C3-O4 1°; O2-C3-C5-C6 -56°; S13-C14-O15-H35 28°; C14-C16-C17-O18 105°; C16-C17-C19-C20 142° | 15.6